Molecules relaxed and distorted: calculated positions (Å); atoms in the order of the SMILES, hydrogens last

COC(=O)CC(=O)SCS(C)(=O)=O

521.6 kJ/mol higher:
23
positions
C -3.195 1.992 1.857
O -2.109 2.373 0.997
C -1.360 1.351 0.414
O -1.409 0.162 0.914
C -0.442 1.935 -0.322
C 0.471 1.019 -1.023
O 0.270 0.296 -1.968
S 1.932 0.580 -0.042
C 2.683 -0.842 -1.011
S 2.337 -2.408 -0.151
C 0.569 -2.435 -0.438
O 2.649 -2.166 1.136
O 2.741 -3.382 -1.374
H -3.794 1.170 1.307
H -2.765 1.383 2.681
H -3.634 2.801 2.460
H 0.364 2.736 0.211
H -0.901 2.709 -1.194
H 3.709 -0.697 -1.031
H 2.153 -0.618 -2.047
H 0.090 -1.732 0.150
H 0.053 -2.387 -1.413
H 0.074 -3.437 0.014

Relaxed:
23
positions
C -3.183 1.862 1.919
O -2.161 2.354 1.038
C -1.374 1.409 0.522
O -1.480 0.232 0.753
C -0.331 2.025 -0.383
C 0.513 0.939 -1.006
O 0.192 0.353 -2.009
S 1.983 0.600 -0.077
C 2.597 -0.790 -1.019
S 2.184 -2.385 -0.318
C 0.427 -2.456 -0.398
O 2.585 -2.378 1.056
O 2.730 -3.354 -1.224
H -3.851 1.197 1.380
H -2.734 1.325 2.750
H -3.712 2.741 2.267
H 0.272 2.721 0.203
H -0.831 2.583 -1.173
H 3.686 -0.770 -1.022
H 2.209 -0.739 -2.035
H -0.007 -1.663 0.205
H 0.118 -2.377 -1.437
H 0.166 -3.431 0.008

CC#Cc1cc(-c2ccc(C#N)cc2)on1

1148.0 kJ/mol higher:
24
positions
C 1.870 5.145 2.625
C 1.597 4.014 2.016
C 1.544 2.671 1.578
C 1.253 1.702 0.868
C 0.060 0.928 0.523
C 0.329 -0.189 0.012
C -0.186 -1.257 -0.592
C 0.240 -2.389 -1.282
C -0.420 -3.389 -1.599
C -1.840 -3.532 -1.849
C -2.372 -4.707 -2.429
N -2.959 -5.367 -2.870
C -2.380 -2.276 -1.333
C -1.791 -1.122 -0.744
O 1.998 -0.269 0.044
N 2.436 0.777 0.665
H 1.016 5.693 3.008
H 2.386 5.868 2.230
H 2.328 5.128 3.603
H -0.926 1.324 0.522
H 1.436 -2.452 -0.941
H 0.214 -4.333 -2.061
H -3.362 -2.148 -1.374
H -2.162 -0.320 -0.086

Relaxed:
24
positions
C 1.832 5.242 2.666
C 1.642 3.943 2.034
C 1.506 2.864 1.511
C 1.309 1.597 0.897
C 0.081 1.016 0.480
C 0.449 -0.186 -0.036
C -0.295 -1.287 -0.636
C 0.372 -2.421 -1.106
C -0.341 -3.463 -1.677
C -1.730 -3.379 -1.780
C -2.470 -4.456 -2.372
N -3.069 -5.324 -2.852
C -2.404 -2.249 -1.311
C -1.686 -1.211 -0.743
O 1.786 -0.324 0.055
N 2.331 0.805 0.647
H 0.875 5.728 2.841
H 2.435 5.889 2.033
H 2.340 5.128 3.622
H -0.901 1.442 0.565
H 1.447 -2.481 -1.024
H 0.170 -4.341 -2.040
H -3.478 -2.193 -1.393
H -2.208 -0.337 -0.380

C#CC[C@H]1CCC=C1Oc1ccccc1

Relaxed:
29
positions
C 3.117 0.417 1.391
C 2.818 -0.487 0.650
C 2.415 -1.580 -0.234
C 0.974 -2.046 0.025
C 0.710 -2.543 1.455
C -0.703 -2.046 1.827
C -0.940 -0.912 0.866
C -0.029 -0.939 -0.108
O 0.101 -0.145 -1.208
C -0.659 1.012 -1.208
C -1.768 1.093 -2.033
C -2.498 2.279 -2.070
C -2.117 3.361 -1.286
C -0.999 3.260 -0.461
C -0.264 2.084 -0.418
H 3.392 1.210 2.040
H 3.095 -2.421 -0.099
H 2.505 -1.250 -1.268
H 0.753 -2.824 -0.712
H 0.817 -3.622 1.545
H 1.435 -2.077 2.122
H -0.759 -1.733 2.870
H -1.453 -2.830 1.690
H -1.760 -0.214 0.936
H -2.044 0.239 -2.636
H -3.363 2.354 -2.715
H -2.685 4.279 -1.318
H -0.698 4.103 0.145
H 0.610 1.979 0.211

57.8 kJ/mol higher:
29
positions
C 3.101 0.439 1.368
C 2.819 -0.479 0.649
C 2.384 -1.581 -0.208
C 0.933 -2.100 0.005
C 0.664 -2.544 1.472
C -0.737 -2.046 1.835
C -0.898 -0.897 0.882
C -0.029 -0.942 -0.096
O 0.110 -0.112 -1.191
C -0.673 1.026 -1.229
C -1.788 1.144 -2.003
C -2.485 2.294 -2.082
C -2.095 3.344 -1.295
C -0.989 3.248 -0.461
C -0.259 2.099 -0.428
H 3.394 1.196 2.018
H 3.149 -2.429 -0.104
H 2.521 -1.230 -1.282
H 0.753 -2.817 -0.727
H 0.851 -3.649 1.538
H 1.450 -2.091 2.092
H -0.755 -1.720 2.867
H -1.391 -2.854 1.677
H -1.785 -0.203 0.935
H -2.046 0.265 -2.619
H -3.338 2.364 -2.704
H -2.687 4.288 -1.333
H -0.723 4.080 0.168
H 0.614 1.981 0.185